Distorted molecules: computed positions (bohr) and forces (hartree/bohr, ±0.00018); atoms in the order of the SMILES, hydrogens last

# C=C[C@H]1N[C@H]1C#N

Energy above the relaxed shape: 0.0066 hartree

13
positions, forces
C -0.140 -1.524 4.036 -0.0001 0.0001 0.0007
C -0.585 -0.087 2.019 -0.0002 0.0004 -0.0002
C -0.216 -1.000 -0.584 0.0011 -0.0022 -0.0002
N -1.927 0.033 -2.508 -0.0156 -0.0395 -0.0424
C 0.763 0.701 -2.616 0.0011 -0.0007 -0.0010
C 1.370 3.306 -2.064 -0.0004 -0.0012 -0.0005
N 1.909 5.372 -1.603 0.0002 0.0010 0.0003
H 0.509 -3.453 3.848 0.0001 -0.0002 -0.0002
H -0.411 -0.805 5.927 0.0000 0.0000 -0.0003
H -1.240 1.841 2.218 0.0000 0.0000 0.0000
H 0.345 -2.960 -0.767 0.0001 0.0005 0.0004
H -2.343 -1.412 -3.983 0.0135 0.0416 0.0431
H 1.932 -0.142 -4.062 0.0003 0.0002 0.0003

# C=CCOS(=O)(=O)OC

Energy above the relaxed shape: 0.1559 hartree

17
positions, forces
C -4.027 1.219 -2.797 -0.0811 0.0276 0.0325
C -2.043 0.513 -3.821 0.1784 -0.0658 -0.0644
C 0.062 -1.001 -2.416 0.0220 0.0006 -0.0263
O -0.737 -1.418 0.285 -0.0511 0.0552 -0.0955
S 1.089 -2.395 2.037 0.1958 -0.0670 0.0083
O 2.747 -4.333 0.924 -0.0536 0.0255 0.0170
O -0.084 -2.603 4.352 -0.0345 -0.0156 0.0476
O 3.336 -0.197 2.419 -0.0938 -0.0035 0.0043
C 1.885 1.766 3.783 0.1883 0.0624 -0.0976
H -5.235 2.147 -3.995 -0.0369 0.0248 -0.0197
H -4.634 0.854 -0.932 0.0015 -0.0034 0.0167
H -1.194 0.720 -5.939 -0.0362 0.0035 0.0508
H 2.200 -0.285 -2.839 -0.0528 -0.0014 0.0301
H 0.316 -2.910 -3.169 -0.0121 0.0003 0.0004
H 0.610 2.934 3.049 -0.0660 0.0230 -0.0507
H 1.776 1.596 5.570 -0.0096 -0.0296 0.1263
H 3.859 3.423 3.477 -0.0582 -0.0367 0.0204

# COC(=S)CCF

Energy above the relaxed shape: 0.1387 hartree

14
positions, forces
C -3.860 -2.572 -2.059 0.1262 -0.0347 0.0331
O -2.455 -0.612 -0.378 -0.0002 0.0468 0.0246
C -0.117 -0.560 0.842 -0.0564 -0.1825 -0.1221
S 1.333 -3.651 0.096 -0.0069 0.0699 0.0340
C 0.754 1.655 2.002 0.0461 -0.0266 0.0099
C 3.063 2.498 0.639 0.0872 -0.0058 -0.0152
F 2.584 3.126 -1.894 -0.0072 -0.0007 0.0178
H -4.016 -4.396 -0.681 0.0003 0.0435 -0.0476
H -5.408 -1.569 -2.627 -0.0454 0.0209 -0.0031
H -2.417 -2.663 -3.839 -0.0372 -0.0148 0.0458
H 1.444 0.768 3.769 -0.0095 0.0286 0.0082
H -0.605 3.002 1.756 -0.0394 0.0405 0.0188
H 4.629 0.582 0.412 -0.0445 0.0640 0.0167
H 3.887 4.386 1.599 -0.0132 -0.0492 -0.0211

# COc1ccnc(CN)n1

Energy above the relaxed shape: 0.1275 hartree

19
positions, forces
C -4.752 -3.671 -0.098 0.0355 0.0147 0.0189
O -2.772 -3.483 2.152 -0.0179 0.0220 -0.0406
C -0.919 -1.676 1.789 -0.0254 -0.0457 -0.0058
C 1.013 -1.634 3.629 -0.1071 -0.0665 -0.0170
C 2.645 0.065 3.211 0.1181 0.0902 0.0434
N 2.687 1.698 1.390 -0.0183 0.0112 -0.1011
C 1.005 1.165 -0.601 0.0523 0.0717 0.0214
C 1.282 3.013 -3.096 -0.1656 -0.1546 0.0014
N 3.310 4.368 -3.328 -0.0743 0.2035 0.0479
N -0.909 -0.355 -0.368 -0.0130 -0.0272 0.0108
H -5.575 -1.656 -0.361 0.0144 -0.0418 0.0003
H -3.619 -4.432 -1.789 -0.0225 0.0180 0.0255
H -6.110 -5.102 0.619 0.0103 0.0150 -0.0051
H 0.864 -2.717 5.262 0.0008 -0.0202 0.0210
H 4.224 0.497 4.544 -0.0152 -0.0123 -0.0028
H -0.842 3.653 -3.132 0.0446 0.0202 0.0022
H 0.821 1.541 -4.773 0.0247 0.0251 0.0299
H 3.144 5.795 -1.688 0.0274 -0.0489 -0.0583
H 4.711 3.436 -3.336 0.1313 -0.0740 0.0078

# CS(=O)(=O)C(=O)C(=O)C1CCC1

Energy above the relaxed shape: 0.0137 hartree

22
positions, forces
C 0.541 -7.349 -0.682 -0.0030 -0.0046 -0.0065
S 1.034 -5.017 1.637 0.0719 0.0299 -0.0636
O -0.191 -5.649 3.869 -0.0269 -0.0155 0.0485
O 3.730 -4.368 1.532 -0.0363 -0.0090 0.0063
C -0.553 -2.318 0.100 0.0311 0.0289 0.0766
O -1.718 -2.487 -1.736 -0.0384 -0.0147 -0.0692
C -0.320 0.275 1.572 0.0166 -0.0221 0.0135
O 0.711 0.274 3.621 -0.0080 0.0004 -0.0110
C -1.250 2.489 0.197 -0.0134 0.0042 -0.0276
C -0.909 5.087 1.345 0.0379 0.0056 0.0055
C -0.032 6.062 -1.286 -0.0218 0.0130 0.0017
C 0.477 3.355 -2.146 -0.0084 -0.0035 0.0285
H 1.429 -9.014 0.148 0.0007 -0.0002 -0.0038
H -1.493 -7.664 -0.831 0.0033 -0.0004 -0.0028
H 1.406 -6.836 -2.530 -0.0066 -0.0024 0.0178
H -3.195 2.192 -0.512 0.0098 -0.0019 0.0036
H 0.750 5.033 2.651 -0.0149 0.0011 -0.0070
H -2.468 5.999 2.267 -0.0074 0.0020 0.0025
H 1.502 7.397 -1.369 0.0067 0.0028 0.0020
H -1.662 6.942 -2.256 0.0083 -0.0078 0.0002
H 2.417 2.788 -1.839 0.0044 -0.0006 0.0004
H -0.140 2.791 -3.968 -0.0054 -0.0054 -0.0153

# O=C(CO)O/N=C\Br

Energy above the relaxed shape: 0.0372 hartree

12
positions, forces
O -3.662 2.126 0.156 0.0134 -0.0005 -0.0091
C -1.715 1.052 -0.237 0.0070 -0.0055 0.0500
C -1.041 -0.427 -2.552 -0.0963 -0.0455 0.0426
O -3.157 -0.144 -4.143 0.1363 -0.1167 -0.0920
O 0.013 0.931 1.871 -0.0344 0.0128 -0.0206
N 1.913 -0.692 1.360 0.0134 -0.0102 -0.0239
C 3.627 -0.741 2.985 0.0103 0.0074 0.0284
Br 3.536 1.074 6.076 0.0011 -0.0007 -0.0038
H -0.836 -2.487 -2.001 -0.0035 0.0230 -0.0030
H 0.615 0.072 -3.244 0.0747 0.0297 -0.0415
H -4.232 0.828 -3.490 -0.1204 0.1120 0.0784
H 5.316 -1.848 2.786 -0.0017 -0.0057 -0.0055